Distorted molecules: calculated positions (bohr), displacements from the relaxed shape (bohr), forces (hartree/bohr, ±0.00018) and work on the way back, half of force times distance (hartree); atoms in the order of the SMILES, hydrogens last

## CC(=O)C[C@@H](CC=O)CCO

atom x y z dx dy dz Fx Fy Fz work
C1 -6.107 2.183 -1.925 0.083 -0.008 0.004 -0.0359 -0.0059 0.0488 0.0014
C2 -3.683 0.760 -1.790 -0.024 -0.132 0.000 0.0212 0.0412 -0.0127 0.0030
O3 -2.656 0.156 -3.772 -0.034 0.077 -0.107 -0.0008 -0.0120 0.0218 0.0016
C4 -2.495 0.723 0.860 0.029 0.065 0.034 -0.0161 -0.0504 -0.0220 0.0022
C5 0.161 -0.223 1.060 -0.063 -0.012 0.103 0.0303 0.0004 -0.0602 0.0041
C6 0.620 -2.890 -0.183 0.050 -0.040 -0.017 -0.0402 0.0078 0.0179 0.0013
C7 2.490 -4.512 1.059 -0.022 -0.036 -0.044 0.0555 -0.0038 0.0581 0.0018
O8 3.867 -3.927 2.923 0.119 -0.034 -0.015 -0.0404 -0.0096 -0.0481 0.0019
C9 2.018 1.727 -0.175 0.042 -0.031 0.057 -0.0109 0.0263 0.0071 0.0004
C10 4.807 1.255 0.142 0.030 -0.001 -0.019 0.0036 -0.0246 0.0282 0.0002
O11 5.658 1.164 2.728 0.184 -0.074 -0.010 -0.0137 -0.0044 -0.0077 0.0011
H12 -7.502 1.422 -0.434 -0.007 0.040 0.124 0.0191 0.0090 -0.0217 0.0012
H13 -5.943 4.199 -1.401 0.017 0.018 0.049 0.0077 -0.0100 -0.0045 0.0001
H14 -6.960 2.004 -3.719 0.001 -0.021 0.105 -0.0071 -0.0009 -0.0198 0.0010
H15 -3.770 -0.609 1.840 -0.025 0.035 -0.037 0.0033 0.0038 0.0046 0.0001
H16 -2.650 2.459 1.827 0.082 -0.024 0.055 -0.0071 0.0246 0.0043 0.0005
H17 0.612 -0.278 2.960 -0.081 0.051 -0.005 0.0104 -0.0072 0.0413 0.0007
H18 -1.211 -4.032 -0.063 -0.021 -0.092 0.019 0.0207 0.0125 -0.0062 0.0009
H19 1.100 -2.746 -2.169 0.080 0.029 0.011 -0.0027 0.0007 -0.0050 0.0001
H20 2.764 -6.472 0.353 0.003 -0.104 0.091 -0.0060 0.0088 -0.0029 0.0006
H21 1.763 1.786 -2.219 0.168 -0.091 0.038 -0.0084 -0.0009 -0.0015 0.0007
H22 1.598 3.728 0.527 0.052 0.128 -0.070 0.0025 -0.0267 -0.0053 0.0015
H23 5.892 2.712 -0.722 0.030 -0.049 0.008 0.0063 0.0110 -0.0090 0.0002
H24 5.294 -0.561 -0.739 -0.042 -0.048 0.019 0.0014 0.0036 -0.0031 0.0001
H25 4.908 -0.370 3.419 -0.076 0.010 0.006 0.0072 0.0066 -0.0026 0.0002

Sum of the work: 0.0269 hartree. Energy above the relaxed shape: 0.0269 hartree

## O=C(CCCO)OCS

atom x y z dx dy dz Fx Fy Fz work
O1 1.546 -0.123 1.995 0.000 0.000 0.000 0.0003 -0.0012 0.0004 0.0000
C2 0.139 1.226 0.815 0.000 0.000 0.000 0.0003 0.0027 0.0125 0.0000
C3 -0.362 1.063 -1.979 0.000 0.000 0.000 -0.0002 0.0012 -0.0005 0.0000
C4 0.545 -1.406 -3.136 0.000 0.000 0.000 -0.0005 0.0004 0.0001 0.0000
C5 -1.086 -3.631 -2.347 0.000 0.000 0.000 -0.0004 0.0001 -0.0006 0.0000
O6 -0.284 -5.926 -3.471 0.000 0.000 0.000 0.0002 -0.0003 0.0000 0.0000
O7 -1.167 3.139 1.870 0.000 0.000 0.000 -0.0152 0.0162 0.0075 0.0000
C8 -0.881 3.670 4.579 -0.180 0.149 0.077 0.1351 -0.1306 -0.0523 0.0239
S9 2.239 5.083 5.175 0.000 0.000 0.000 -0.0115 0.0093 0.0029 0.0000
H10 -2.375 1.367 -2.298 0.000 0.000 0.000 0.0000 0.0000 0.0000 0.0000
H11 0.602 2.674 -2.833 0.000 0.000 0.000 0.0000 0.0000 0.0000 0.0000
H12 2.494 -1.749 -2.562 0.000 0.000 0.000 0.0004 -0.0001 0.0001 0.0000
H13 0.513 -1.258 -5.190 0.000 0.000 0.000 0.0000 0.0000 0.0003 0.0000
H14 -3.021 -3.344 -2.992 0.000 0.000 0.000 0.0003 0.0000 0.0001 0.0000
H15 -1.119 -3.794 -0.289 0.000 0.000 0.000 -0.0001 0.0001 0.0004 0.0000
H16 1.335 -6.351 -2.778 0.000 0.000 0.000 -0.0001 0.0000 0.0000 0.0000
H17 -2.199 4.766 5.138 0.000 0.000 0.000 -0.0929 0.0763 0.0346 0.0000
H18 -0.781 1.722 5.483 0.000 0.000 0.000 -0.0097 0.0295 -0.0048 0.0000
H19 3.675 3.024 4.896 0.000 0.000 0.000 -0.0063 -0.0035 -0.0008 0.0000

Sum of the work: 0.0239 hartree. Energy above the relaxed shape: 0.0219 hartree